Enthalpies of isomers, calculated (gas phase, 298.15 K, ±0.013 eV)

**C12H19ClFN3O4**

isomer                                              relative enthalpy (eV)
OC[C@@H](NC[C@@H]1CCCOC1)[C@H](O)Oc1[nH]c(F)nc1Cl   0.091
OC[C@@H](NC[C@@H]1CCCOC1)[C@@H](O)Oc1[nH]c(F)nc1Cl  0.067
OC[C@@H](NC[C@H]1CCCOC1)[C@@H](O)Oc1[nH]c(F)nc1Cl   0.045
OC[C@@H](NC[C@H]1CCCOC1)[C@H](O)Oc1[nH]c(F)nc1Cl    0.000

**C15H26N2O2S**

isomer                                                 relative enthalpy (eV)
C=C(C=O)[C@@]1(N)CC[C@@H]([C@H](O)[C@H]2CCCCSC2)CN1    0.132
C=C(C=O)[C@@]1(N)CC[C@H]([C@@H](O)[C@@H]2CCCCSC2)CN1   0.076
C=C(C=O)[C@@]1(N)CC[C@@H]([C@@H](O)[C@@H]2CCCCSC2)CN1  0.000

**C6H10O2S**

isomer                   relative enthalpy (eV)
C=CO[C@@H](/C=C\S)CO     1.828
CC(=O)C(=S)CCCO          0.872
CC(=O)CCOC(C)=S          0.470
O=C1CC[C@@H](S)C[C@H]1O  0.000